Calculated conformers (gas phase, atoms numbered as in the SMILES, hydrogens last, ±0.4 kJ/mol):

CN[C@H]1NCCC[C@@H](/C=C\c2ccco2)S1:

conformer	shape	relative energy (kJ/mol)
1	C1-N2-C3-N4 163°; C7-C8-C9-C10 -99°; C9-C10-C11-C12 -173°	0.00
2	C1-N2-C3-N4 163°; C7-C8-C9-C10 -101°; C9-C10-C11-C12 25°	3.19
3	C1-N2-C3-N4 75°; C7-C8-C9-C10 -146°; C9-C10-C11-C12 180°	3.41
4	C1-N2-C3-N4 75°; C7-C8-C9-C10 -102°; C9-C10-C11-C12 -175°	4.48
5	C1-N2-C3-N4 162°; C7-C8-C9-C10 -99°; C9-C10-C11-C12 -173°	6.08

COc1cc2cnccc2c2ccccc12:

conformer	shape	relative energy (kJ/mol)
1	C1-O2-C3-C4 0°	0.00
2	C1-O2-C3-C4 -92°	16.84
3	C1-O2-C3-C4 -72°	17.04

C[C@H]1CC[C@H](CCO)C1:

conformer	shape	relative energy (kJ/mol)
1	C4-C5-C6-C7 179°; C5-C6-C7-O8 -62°; C6-C7-O8-H23 180°	0.00
2	C4-C5-C6-C7 61°; C5-C6-C7-O8 59°; C6-C7-O8-H23 61°	0.81
3	C4-C5-C6-C7 179°; C5-C6-C7-O8 -63°; C6-C7-O8-H23 67°	1.00
4	C4-C5-C6-C7 177°; C5-C6-C7-O8 -179°; C6-C7-O8-H23 -178°	1.18
5	C4-C5-C6-C7 63°; C5-C6-C7-O8 178°; C6-C7-O8-H23 179°	1.45

C[C@H]1CC[C@@H](CCO)C1:

conformer	shape	relative energy (kJ/mol)
1	C4-C5-C6-C7 -61°; C5-C6-C7-O8 -61°; C6-C7-O8-H23 -180°	0.00
2	C4-C5-C6-C7 -179°; C5-C6-C7-O8 62°; C6-C7-O8-H23 180°	0.26
3	C4-C5-C6-C7 -62°; C5-C6-C7-O8 -60°; C6-C7-O8-H23 -62°	0.56
4	C4-C5-C6-C7 180°; C5-C6-C7-O8 63°; C6-C7-O8-H23 -65°	1.19
5	C4-C5-C6-C7 -63°; C5-C6-C7-O8 -179°; C6-C7-O8-H23 -178°	1.28

FC(F)(F)c1cncc(CN[C@H]2C[C@H]3NCC[C@H]3CN2)c1:

conformer	shape	relative energy (kJ/mol)
1	F1-C2-C5-C6 8°; C8-C9-C10-N11 113°; C9-C10-N11-C12 -67°; C10-N11-C12-C13 89°; N11 on C12 axial; N15 on C14 axial; C17 on C18 equatorial; hydrogen bond N11-H···N15 2.26 Å	0.00
2	F1-C2-C5-C6 -12°; C8-C9-C10-N11 -52°; C9-C10-N11-C12 -69°; C10-N11-C12-C13 -178°	11.33
3	F1-C2-C5-C6 -83°; C8-C9-C10-N11 -131°; C9-C10-N11-C12 180°; C10-N11-C12-C13 178°	12.59
4	F1-C2-C5-C6 57°; C8-C9-C10-N11 72°; C9-C10-N11-C12 176°; C10-N11-C12-C13 179°	15.30
5	F1-C2-C5-C6 -117°; C8-C9-C10-N11 -139°; C9-C10-N11-C12 73°; C10-N11-C12-C13 66°	16.67

FC(F)(F)c1cncc(CN[C@H]2C[C@@H]3NCC[C@H]3CN2)c1:

conformer	shape	relative energy (kJ/mol)
1	F1-C2-C5-C6 -30°; C8-C9-C10-N11 -135°; C9-C10-N11-C12 87°; C10-N11-C12-C13 165°; N11 on C12 axial; N15 on C14 equatorial; C17 on C18 equatorial	0.00
2	F1-C2-C5-C6 139°; C8-C9-C10-N11 137°; C9-C10-N11-C12 -71°; C10-N11-C12-C13 179°; N11 on C12 axial; N15 on C14 equatorial; C17 on C18 equatorial	1.12
3	F1-C2-C5-C6 -141°; C8-C9-C10-N11 -40°; C9-C10-N11-C12 -95°; C10-N11-C12-C13 67°; N11 on C12 axial; N15 on C14 equatorial; C17 on C18 equatorial	3.84
4	F1-C2-C5-C6 152°; C8-C9-C10-N11 46°; C9-C10-N11-C12 89°; C10-N11-C12-C13 166°; N11 on C12 axial; N15 on C14 equatorial; C17 on C18 equatorial	4.20
5	F1-C2-C5-C6 146°; C8-C9-C10-N11 -135°; C9-C10-N11-C12 177°; C10-N11-C12-C13 74°; N11 on C12 axial; N15 on C14 equatorial; C17 on C18 equatorial	5.24